## Computed bond lengths and angles of c1ccc2n[nH]cc2c1 (gas phase, atoms numbered as in the SMILES, hydrogens last)

bond	length (Å)
C1:C2	1.427
C2:C3	1.368
C3:C4	1.416
C4:N5	1.345
N5:N6	1.340
N6:C7	1.347
C7:C8	1.391
C8:C9	1.417
C9:C1	1.368
C8:C4	1.426

angle	value (degrees)
C2-C1-C9	121.6
C1-C2-C3	121.9
C2-C3-C4	117.6
C3-C4-N5	127.4
C3-C4-C8	120.7
N5-C4-C8	111.8
C4-N5-N6	103.1
N5-N6-C7	115.3
N6-C7-C8	105.5
C7-C8-C9	135.4
C7-C8-C4	104.2
C9-C8-C4	120.4
C8-C9-C1	117.9